# Electron affinities of radicals (calculated, isolated molecules, 298.15 K, machine-learned potential, ±2 kJ/mol)

radical: anion | electron affinity (kJ/mol)
CC(=O)OCOC(=O)[C](N)S(C)(=O)=O: CC(=O)OCOC(=O)[C-](N)S(C)(=O)=O | 212
[CH2]C(=O)OCOC(=O)C(N)S(C)(=O)=O: [CH2-]C(=O)OCOC(=O)C(N)S(C)(=O)=O | 255
[CH2]S(=O)(=O)C(N)C(=O)OCOC(C)=O: [CH2-]S(=O)(=O)C(N)C(=O)OCOC(C)=O | 266